## Electron affinities of radicals (computed, gas phase, 298.15 K, machine-learned potential, ±2 kJ/mol)

radical	anion	electron affinity (kJ/mol)
[CH2]C(=O)NCC=CCC	[CH2-]C(=O)NCC=CCC	153
CCCC=C[CH]C(C)=O	CCCC=C[CH-]C(C)=O	167
[CH2]C(=O)CC=CCCC	[CH2-]C(=O)CC=CCCC	185
CCC=CC[O]	CCC=CC[O-]	186
CCC=C[CH]S(C)(=O)=O	CCC=C[CH-]S(C)(=O)=O	188
[CH2]S(=O)(=O)CC=CCC	[CH2-]S(=O)(=O)CC=CCC	218
CCCC=CC(=O)O[O]	CCCC=CC(=O)O[O-]	229
CCC=CC[N]C(C)=O	CCC=CC[N-]C(C)=O	264